# Calculated bond strengths of C1CNC2NCCC2C1 (isolated molecules, 298.15 K, from a machine-learned potential, ±2 kJ/mol)

{"bond": "C-H", "radicals_formed": "[CH]1CNC2NCCC2C1 + [H]", "bond_dissociation_enthalpy_kj_per_mol": 416.8}
{"bond": "C-H", "radicals_formed": "[CH]1CCNC2NCCC12 + [H]", "bond_dissociation_enthalpy_kj_per_mol": 407.5}
{"bond": "C-H", "radicals_formed": "[CH]1CNC2NCCCC12 + [H]", "bond_dissociation_enthalpy_kj_per_mol": 407.2}
{"bond": "N-H", "radicals_formed": "C1C[N]C2NCCC2C1 + [H]", "bond_dissociation_enthalpy_kj_per_mol": 403.2}
{"bond": "C-H", "radicals_formed": "C1CNC2NCC[C]2C1 + [H]", "bond_dissociation_enthalpy_kj_per_mol": 402.9}
{"bond": "C-H", "radicals_formed": "[CH]1CCC2CCNC2N1 + [H]", "bond_dissociation_enthalpy_kj_per_mol": 389.6}
{"bond": "N-H", "radicals_formed": "C1CNC2[N]CCC2C1 + [H]", "bond_dissociation_enthalpy_kj_per_mol": 385.4}
{"bond": "C-H", "radicals_formed": "C1CN[C]2NCCC2C1 + [H]", "bond_dissociation_enthalpy_kj_per_mol": 378.6}
{"bond": "C-H", "radicals_formed": "[CH]1CC2CCCNC2N1 + [H]", "bond_dissociation_enthalpy_kj_per_mol": 377.9}